Distorted molecules: calculated positions (nm), displacements from the relaxed shape (nm), forces (kJ/mol/nm, ±9) and work on the way back, half of force times distance (kJ/mol); atoms in the order of the SMILES, hydrogens last

COC[C@H](C)O

atom x y z dx dy dz Fx Fy Fz work
C1 -0.0402 0.1033 -0.2144 -0.0062 -0.0063 0.0145 -3477 -218 -3722 15.5
O2 -0.0888 0.0504 -0.0939 -0.0094 -0.0071 0.0123 -325 1126 -2826 19.8
C3 0.0232 0.0255 -0.0258 -0.0040 -0.0012 -0.0069 2265 -917 4293 18.8
C4 -0.0253 -0.0373 0.1019 0.0071 0.0004 -0.0023 -3860 901 667 14.3
C5 0.0708 -0.0774 0.1985 -0.0035 0.0034 -0.0034 4535 892 114 6.6
O6 -0.1093 -0.1569 0.0746 -0.0029 -0.0041 0.0074 -1474 2408 -3250 14.8
H7 -0.1273 0.1250 -0.2927 -0.0058 -0.0053 -0.0029 1450 -595 1858 5.3
H8 0.0179 0.1901 -0.2185 -0.0042 -0.0122 -0.0047 563 1871 1328 15.7
H9 0.0261 0.0375 -0.2648 -0.0040 -0.0004 0.0161 341 -1340 -341 3.2
H10 0.0813 0.1189 -0.0034 -0.0009 0.0012 -0.0115 -363 -613 -124 -0.5
H11 0.0957 -0.0527 -0.0529 -0.0008 -0.0093 0.0142 -218 191 -1590 12.1
H12 -0.0887 0.0378 0.1549 0.0104 0.0025 0.0033 -158 -327 -620 2.3
H13 0.1377 -0.1465 0.1496 -0.0039 0.0059 -0.0053 532 -489 -81 2.3
H14 0.0358 -0.1277 0.2819 0.0074 0.0009 -0.0064 -1081 -661 1518 9.2
H15 0.1404 0.0082 0.2332 0.0083 0.0033 -0.0031 -1254 -1051 -487 6.2
H16 -0.1739 -0.1254 -0.0091 -0.0121 0.0013 -0.0022 2523 -1180 3265 19.6

Sum of the work: 165.1 kJ/mol. Energy above the relaxed shape: 170.4 kJ/mol

CS[C@H]1O[C@@H]1S(C)(=O)=O

atom x y z dx dy dz Fx Fy Fz work
C1 0.3044 0.1471 0.1087 0.0022 -0.0014 -0.0003 -1187 368 -218 1.5
S2 0.2073 -0.0010 0.1535 0.0003 -0.0027 0.0007 90 204 -212 0.3
C3 0.0618 0.0319 0.0551 -0.0015 -0.0032 -0.0016 780 2368 2171 6.1
O4 0.0602 -0.0057 -0.0772 -0.0006 0.0018 0.0038 431 5 -2194 4.3
C5 -0.0195 -0.0760 0.0111 -0.0001 0.0009 -0.0014 -1384 -1551 615 1.1
S6 -0.1976 -0.0516 -0.0023 -0.0029 -0.0019 0.0012 1606 1158 -1495 4.3
C7 -0.2250 -0.1152 -0.1654 0.0026 -0.0007 -0.0014 -1722 831 178 2.7
O8 -0.2576 -0.1337 0.0946 0.0003 -0.0014 -0.0004 -818 -981 1071 -0.3
O9 -0.2205 0.0901 -0.0060 -0.0027 -0.0015 0.0009 -115 -278 21 -0.4
H10 0.3289 0.1477 0.0029 0.0012 0.0002 -0.0005 29 -123 -16 0.0
H11 0.2454 0.2377 0.1322 -0.0014 -0.0009 -0.0017 308 -440 -60 0.0
H12 0.3939 0.1476 0.1670 0.0007 0.0024 -0.0012 462 -111 358 0.2
H13 0.0154 0.1307 0.0751 0.0007 0.0000 0.0030 233 -711 -141 0.1
H14 0.0098 -0.1781 0.0345 0.0019 0.0014 -0.0001 -116 3 -122 0.1
H15 -0.3344 -0.0964 -0.1822 -0.0011 0.0003 0.0000 888 -123 59 0.5
H16 -0.2099 -0.2214 -0.1676 -0.0037 -0.0004 -0.0029 385 -364 -80 0.5
H17 -0.1681 -0.0554 -0.2363 -0.0015 0.0051 -0.0005 128 -256 63 0.8

Sum of the work: 21.8 kJ/mol. Energy above the relaxed shape: 21.3 kJ/mol

C=C(C)/C=C/C=C/C=C\c1ccc(N)cc1

atom x y z dx dy dz Fx Fy Fz work
C1 -0.3548 0.4811 0.1566 0.0000 0.0000 0.0000 23 7 14 0.0
C2 -0.2541 0.3932 0.1430 0.0000 0.0000 0.0000 -7 20 7 0.0
C3 -0.1280 0.4057 0.2232 0.0000 0.0000 0.0000 4 26 4 0.0
C4 -0.2666 0.2830 0.0489 0.0000 0.0000 0.0000 -15 -51 -44 0.0
C5 -0.1721 0.1894 0.0259 0.0000 0.0000 0.0000 142 -72 -29 0.0
C6 -0.1885 0.0813 -0.0682 0.0000 0.0000 0.0000 -269 -262 -337 0.0
C7 -0.0940 -0.0124 -0.0913 0.0000 0.0000 0.0000 2173 2498 3416 0.0
C8 -0.0836 -0.1205 -0.1690 0.0266 -0.0018 0.0187 -10772 3145 -5180 194.5
C9 -0.0248 -0.2208 -0.2106 0.0000 0.0000 0.0000 5345 -5344 -419 0.0
C10 0.0979 -0.2528 -0.1369 0.0000 0.0000 0.0000 900 -1024 -116 0.0
C11 0.2085 -0.3034 -0.2058 0.0000 0.0000 0.0000 89 3 98 0.0
C12 0.3268 -0.3344 -0.1405 0.0000 0.0000 0.0000 37 5 -46 0.0
C13 0.3380 -0.3172 -0.0024 0.0000 0.0000 0.0000 -37 22 13 0.0
N14 0.4548 -0.3538 0.0647 0.0000 0.0000 0.0000 14 -21 7 0.0
C15 0.2270 -0.2703 0.0681 0.0000 0.0000 0.0000 55 21 14 0.0
C16 0.1093 -0.2390 0.0019 0.0000 0.0000 0.0000 -27 -27 -96 0.0
H17 -0.4454 0.4715 0.0983 0.0000 0.0000 0.0000 -2 -6 1 0.0
H18 -0.3482 0.5640 0.2258 0.0000 0.0000 0.0000 -3 -25 -21 0.0
H19 -0.1326 0.4925 0.2887 0.0000 0.0000 0.0000 0 -13 -7 0.0
H20 -0.0411 0.4164 0.1581 0.0000 0.0000 0.0000 -4 0 -1 0.0
H21 -0.1119 0.3170 0.2845 0.0000 0.0000 0.0000 4 -10 7 0.0
H22 -0.3598 0.2772 -0.0063 0.0000 0.0000 0.0000 -22 1 -7 0.0
H23 -0.0780 0.1933 0.0798 0.0000 0.0000 0.0000 -13 -3 -7 0.0
H24 -0.2827 0.0760 -0.1218 0.0000 0.0000 0.0000 1 -67 -42 0.0
H25 -0.0002 -0.0060 -0.0374 0.0000 0.0000 0.0000 173 884 733 0.0
H26 -0.1986 -0.1126 -0.2503 0.0000 0.0000 0.0000 2542 -90 1915 0.0
H27 -0.0474 -0.2864 -0.2939 0.0000 0.0000 0.0000 -338 419 90 0.0
H28 0.2021 -0.3173 -0.3130 0.0000 0.0000 0.0000 0 -18 6 0.0
H29 0.4112 -0.3727 -0.1965 0.0000 0.0000 0.0000 9 -4 5 0.0
H30 0.5376 -0.3518 0.0077 0.0000 0.0000 0.0000 5 1 0 0.0
H31 0.4692 -0.3057 0.1519 0.0000 0.0000 0.0000 3 5 9 0.0
H32 0.2327 -0.2599 0.1757 0.0000 0.0000 0.0000 3 -3 -11 0.0
H33 0.0237 -0.2062 0.0594 0.0000 0.0000 0.0000 -15 -17 24 0.0

Sum of the work: 194.5 kJ/mol. Energy above the relaxed shape: 239.0 kJ/mol